Proton affinities (calculated, gas phase, 298.15 K, ±0.02 eV):

CC(N)(O)F:

| ion formed | atom | proton affinity (eV) |
| --- | --- | --- |
| CC([NH3+])(O)F | N | 8.931 |

FC(F)(F)c1nc(-c2ccccc2)co1:

| ion formed | atom | proton affinity (eV) |
| --- | --- | --- |
| FC(F)(F)c1[nH+]c(-c2ccccc2)co1 | N | 8.907 |